Acidities of CSC(C=O)C=CC#N (calculated, gas phase, 298.15 K, ±0.5 kcal/mol)

| ion formed | atom | deprotonation enthalpy (kcal/mol) |
| --- | --- | --- |
| CS[C-](C=O)C=CC#N | C | 323.6 |